# Reaction thermochemistry, computed (isolated molecules, 298.15 K, machine-learned potential, ±4 kJ/mol)

reaction: heat of reaction (kJ/mol); Gibbs energy of reaction (kJ/mol)
COc1ccc(C=CC(C)C(C)(C)C)cc1 → C=C(C=Cc1ccc(OC)cc1)C(C)(C)C + [H][H]: 113.1; 77.5
C=C(C=Cc1ccc(OC)cc1)C(C)(C)CCl + Cl → C=C(C=Cc1ccc(OC)cc1)C(C)(C)C + ClCl: 118.9; 115.8
C=C(C=Cc1ccc(OC)cc1[N+](=O)[O-])C(C)(C)C + O → C=C(C=Cc1ccc(OC)cc1)C(C)(C)C + O[N+](=O)[O-]: 114.8; 106.9
COc1ccc(C=CC2(C(C)(C)C)CC=CCC2)cc1 → C=C(C=Cc1ccc(OC)cc1)C(C)(C)C + C=CC=C: 142.2; 75.6